**Computed bonds broken and formed (gas phase, 298.15 K, bond dissociation enthalpies in kJ/mol, from a machine-learned potential, ±2 kJ/mol)**

NN=CC=Cc1cccs1 + CCl → CN=CC=Cc1cccs1 + NCl
Broken: N-N in NN=CC=Cc1cccs1 268.8, C-Cl in CCl 349.7
Formed: N-C in CN=CC=Cc1cccs1 318.9, N-Cl in NCl 256.4
ΔH = 618.5 - 575.3 = 43.2 kJ/mol